## Computed bonds broken and formed (gas phase, 298.15 K, bond dissociation enthalpies in kJ/mol, from a machine-learned potential, ±2 kJ/mol)

COC(=S)CCC(C)=O + methane, C -> CCCC(=S)OC + acetaldehyde, CC=O
Broken: C-C in COC(=S)CCC(C)=O 360.3, C-H in methane, C 438.0
Formed: C-C in CCCC(=S)OC 377.8, C-H in acetaldehyde, CC=O 372.9
ΔH = 798.3 - 750.7 = 47.6 kJ/mol